Conformers, calculated (isolated molecules, atoms numbered as in the SMILES, hydrogens last, machine-learned potential, ±0.4 kJ/mol)

OCCCO/C=C/c1ccccc1

| conformer | shape | ΔE (kJ/mol) |
| --- | --- | --- |
| 1 | H14-O1-C2-C3 -48°; O1-C2-C3-C4 75°; C2-C3-C4-O5 -60°; C3-C4-O5-C6 -178°; C4-O5-C6-C7 -2° | 0.0 |
| 2 | H14-O1-C2-C3 -48°; O1-C2-C3-C4 76°; C2-C3-C4-O5 -59°; C3-C4-O5-C6 178°; C4-O5-C6-C7 2° | 0.0 |
| 3 | H14-O1-C2-C3 69°; O1-C2-C3-C4 62°; C2-C3-C4-O5 67°; C3-C4-O5-C6 -179°; C4-O5-C6-C7 1° | 4.8 |
| 4 | H14-O1-C2-C3 -173°; O1-C2-C3-C4 -175°; C2-C3-C4-O5 -63°; C3-C4-O5-C6 179°; C4-O5-C6-C7 1° | 5.8 |
| 5 | H14-O1-C2-C3 -176°; O1-C2-C3-C4 -178°; C2-C3-C4-O5 -65°; C3-C4-O5-C6 -179°; C4-O5-C6-C7 -2° | 5.9 |

O=CCC(=O)C(=O)CCCO

| conformer | shape | ΔE (kJ/mol) |
| --- | --- | --- |
| 1 | O1-C2-C3-C4 115°; C2-C3-C4-O5 -132°; C3-C4-C6-O7 22°; C4-C6-C8-C9 53°; C6-C8-C9-C10 54° | 0.0 |
| 2 | O1-C2-C3-C4 2°; C2-C3-C4-O5 119°; C3-C4-C6-O7 -35°; C4-C6-C8-C9 -158°; C6-C8-C9-C10 62°; hydrogen bond O11-H···O1 2.15 Å | 0.5 |
| 3 | O1-C2-C3-C4 5°; C2-C3-C4-O5 -114°; C3-C4-C6-O7 19°; C4-C6-C8-C9 -175°; C6-C8-C9-C10 83°; hydrogen bond O11-H···O7 2.25 Å | 3.6 |
| 4 | O1-C2-C3-C4 130°; C2-C3-C4-O5 -9°; C3-C4-C6-O7 20°; C4-C6-C8-C9 59°; C6-C8-C9-C10 54° | 5.0 |
| 5 | O1-C2-C3-C4 -17°; C2-C3-C4-O5 104°; C3-C4-C6-O7 10°; C4-C6-C8-C9 63°; C6-C8-C9-C10 53° | 5.6 |

O=C(O)[C@@H]1C[C@H]1C(F)F

| conformer | shape | ΔE (kJ/mol) |
| --- | --- | --- |
| 1 | O1-C2-O3-H10 0°; O1-C2-C4-C5 35°; C5-C6-C7-F8 151° | 0.0 |
| 2 | O1-C2-O3-H10 0°; O1-C2-C4-C5 -144°; C5-C6-C7-F8 32° | 5.3 |
| 3 | O1-C2-O3-H10 0°; O1-C2-C4-C5 -146°; C5-C6-C7-F8 155° | 6.7 |
| 4 | O1-C2-O3-H10 1°; O1-C2-C4-C5 133°; C5-C6-C7-F8 35° | 22.2 |